Computed reaction enthalpies from bond strengths (gas phase, 298.15 K, bond dissociation enthalpies in kJ/mol, machine-learned potential, ±2 kJ/mol):

NCC=C=CC1CO1 + chloromethane, CCl → CC=C=CC1CO1 + NCCl; broken C-C in NCC=C=CC1CO1 300, C-Cl in chloromethane, CCl 350; formed C-C in CC=C=CC1CO1 331, C-Cl in NCCl 343; ΔH 650 - 674 = -24 kJ/mol

NCCC=C=CO + water, O → ethanolamine, NCCO + C=C=CO; broken C-C in NCCC=C=CO 323, O-H in water, O 496; formed C-O in ethanolamine, NCCO 405, C-H in C=C=CO 363; ΔH 819 - 768 = 51 kJ/mol